## Bond dissociation enthalpies, computed (isolated molecules, 298.15 K, machine-learned potential, ±0.5 kcal/mol)

### CC(C)(C)COP(=O)(O)O

| bond | radicals formed | bond dissociation enthalpy (kcal/mol) |
| --- | --- | --- |
| O-P | CC(C)(C)CO[P](=O)O + [OH] (hydroxyl radical) | 123.5 |
| O-H | CC(C)(C)COP([O])(=O)O + [H] (hydrogen atom) | 114.2 |
| O-P | CC(C)(C)C[O] + O=[P](O)O | 112.8 |
| C-H | [CH2]C(C)(C)COP(=O)(O)O + [H] (hydrogen atom) | 103.0 |
| C-H | CC(C)(C)[CH]OP(=O)(O)O + [H] (hydrogen atom) | 100.1 |
| C-O | [CH2]C(C)(C)C + [O]P(=O)(O)O | 95.1 |
| C-C | C[C](C)C (tert-butyl radical) + [CH2]OP(=O)(O)O | 89.1 |
| C-C | [CH3] (methyl radical) + C[C](C)COP(=O)(O)O | 88.4 |

### CC(C)COP(=O)(O)O

| bond | radicals formed | bond dissociation enthalpy (kcal/mol) |
| --- | --- | --- |
| O-P | CC(C)CO[P](=O)O + [OH] (hydroxyl radical) | 123.4 |
| O-H | CC(C)COP([O])(=O)O + [H] (hydrogen atom) | 114.1 |
| O-P | CC(C)C[O] + O=[P](O)O | 113.1 |
| C-H | [CH2]C(C)COP(=O)(O)O + [H] (hydrogen atom) | 102.5 |
| C-H | CC(C)[CH]OP(=O)(O)O + [H] (hydrogen atom) | 99.1 |
| C-H | C[C](C)COP(=O)(O)O + [H] (hydrogen atom) | 97.6 |
| C-O | [CH2]C(C)C + [O]P(=O)(O)O | 94.3 |
| C-C | C[CH]C (isopropyl radical) + [CH2]OP(=O)(O)O | 89.8 |
| C-C | [CH3] (methyl radical) + C[CH]COP(=O)(O)O | 89.7 |

### CN(C)COP(=O)(O)O

| bond | radicals formed | bond dissociation enthalpy (kcal/mol) |
| --- | --- | --- |
| O-P | CN(C)CO[P](=O)O + [OH] (hydroxyl radical) | 123.9 |
| O-P | CN(C)C[O] + O=[P](O)O | 114.8 |
| O-H | CN(C)COP([O])(=O)O + [H] (hydrogen atom) | 114.5 |
| C-H | CN(C)[CH]OP(=O)(O)O + [H] (hydrogen atom) | 97.1 |
| C-H | [CH2]N(C)COP(=O)(O)O + [H] (hydrogen atom) | 95.7 |
| C-O | [CH2]N(C)C + [O]P(=O)(O)O | 91.5 |
| C-N | C[N]C + [CH2]OP(=O)(O)O | 86.9 |
| C-N | [CH3] (methyl radical) + C[N]COP(=O)(O)O | 81.5 |

### COCOP(=O)(O)O

| bond | radicals formed | bond dissociation enthalpy (kcal/mol) |
| --- | --- | --- |
| O-P | COCO[P](=O)O + [OH] (hydroxyl radical) | 123.9 |
| O-H | COCOP([O])(=O)O + [H] (hydrogen atom) | 115.5 |
| O-P | COC[O] + O=[P](O)O | 111.0 |
| C-H | [CH2]OCOP(=O)(O)O + [H] (hydrogen atom) | 99.0 |
| C-H | CO[CH]OP(=O)(O)O + [H] (hydrogen atom) | 98.6 |
| C-O | [CH2]OC + [O]P(=O)(O)O | 95.0 |
| C-O | C[O] (methoxy radical) + [CH2]OP(=O)(O)O | 91.4 |
| C-O | [CH3] (methyl radical) + [O]COP(=O)(O)O | 83.4 |